**Calculated conformers (isolated molecules, atoms numbered as in the SMILES, hydrogens last, ±0.1 kcal/mol)**

**NCC=S**

conformer,shape,ΔE (kcal/mol)
1,H5-N1-C2-C3 -57°; N1-C2-C3-S4 0°,0.00
2,H5-N1-C2-C3 56°; N1-C2-C3-S4 -119°,1.78
3,H5-N1-C2-C3 167°; N1-C2-C3-S4 134°,1.85

**C#CC1(S(C)(=O)=O)CCNCC1**

conformer,shape,ΔE (kcal/mol)
1,C2-C3-S4-C5 -56°; C2 on C3 axial; S4 on C3 equatorial,0.00
2,C2-C3-S4-C5 55°; C2 on C3 axial; S4 on C3 equatorial,0.17
3,C2-C3-S4-C5 -180°; C2 on C3 axial; S4 on C3 equatorial,2.33
4,C2-C3-S4-C5 49°; C2 on C3 equatorial; S4 on C3 axial,2.52
5,C2-C3-S4-C5 -180°; C2 on C3 axial; S4 on C3 equatorial,3.41

**CC(C)(C)c1nccc(C#Cc2ccccc2)c1B(O)O**

conformer,shape,ΔE (kcal/mol)
1,C1-C2-C5-N6 -97°; C9-C18-B19-O20 106°; C18-B19-O20-H38 -176°; C18-B19-O21-H39 0°,0.00
2,C1-C2-C5-N6 61°; C9-C18-B19-O20 -92°; C18-B19-O20-H38 174°; C18-B19-O21-H39 2°,0.34
3,C1-C2-C5-N6 -6°; C9-C18-B19-O20 -91°; C18-B19-O20-H38 -1°; C18-B19-O21-H39 2°,1.65
4,C1-C2-C5-N6 -147°; C9-C18-B19-O20 78°; C18-B19-O20-H38 -175°; C18-B19-O21-H39 177°,4.43
5,C1-C2-C5-N6 -150°; C9-C18-B19-O20 -97°; C18-B19-O20-H38 176°; C18-B19-O21-H39 -174°,4.55

**CC(=O)[C@](N)(C#N)CC(N)=O**

conformer,shape,ΔE (kcal/mol)
1,C1-C2-C4-N5 -170°; C2-C4-N5-H15 -32°; C2-C4-C8-C9 -50°; C4-C8-C9-N10 -53°; C8-C9-N10-H19 12°; hydrogen bond N10-H···N5 2.11 Å,0.00
2,C1-C2-C4-N5 36°; C2-C4-N5-H15 77°; C2-C4-C8-C9 -59°; C4-C8-C9-N10 153°; C8-C9-N10-H19 -19°; hydrogen bond N5-H···O11 2.09 Å,1.20
3,C1-C2-C4-N5 47°; C2-C4-N5-H15 -74°; C2-C4-C8-C9 173°; C4-C8-C9-N10 -133°; C8-C9-N10-H19 178°; hydrogen bond N5-H···O11 2.04 Å,1.76
4,C1-C2-C4-N5 155°; C2-C4-N5-H15 39°; C2-C4-C8-C9 169°; C4-C8-C9-N10 45°; C8-C9-N10-H19 -176°; hydrogen bond N10-H···N5 2.10 Å,1.80
5,C1-C2-C4-N5 -165°; C2-C4-N5-H15 55°; C2-C4-C8-C9 -63°; C4-C8-C9-N10 -161°; C8-C9-N10-H19 9°,2.05

**CN(C)[C@H]1CCCC[C@H]2[C@H]1SC[C@@H]2S(N)(=O)=O**

conformer,shape,ΔE (kcal/mol)
1,C1-N2-C4-C5 66°; C12-C13-S14-N15 56°; C13-S14-N15-H38 119°,0.00
2,C1-N2-C4-C5 -16°; C12-C13-S14-N15 58°; C13-S14-N15-H38 -116°,0.17
3,C1-N2-C4-C5 -80°; C12-C13-S14-N15 -65°; C13-S14-N15-H38 115°,0.26
4,C1-N2-C4-C5 -63°; C12-C13-S14-N15 -64°; C13-S14-N15-H38 116°,0.32
5,C1-N2-C4-C5 170°; C12-C13-S14-N15 50°; C13-S14-N15-H38 122°,0.74

**C[C@H]([C@H]1CCN[C@H]1OC(F)(F)F)[C@H](CO)c1nnon1**

conformer,shape,ΔE (kcal/mol)
1,C1-C2-C3-C4 65°; N6-C7-O8-C9 -89°; C7-O8-C9-F10 175°; C1-C2-C13-C14 55°; C2-C13-C14-O15 68°,0.00
2,C1-C2-C3-C4 59°; N6-C7-O8-C9 -88°; C7-O8-C9-F10 173°; C1-C2-C13-C14 70°; C2-C13-C14-O15 -62°; hydrogen bond O15-H···N20 2.26 Å,0.37
3,C1-C2-C3-C4 -168°; N6-C7-O8-C9 -87°; C7-O8-C9-F10 56°; C1-C2-C13-C14 -42°; C2-C13-C14-O15 -52°,1.37
4,C1-C2-C3-C4 53°; N6-C7-O8-C9 -53°; C7-O8-C9-F10 -155°; C1-C2-C13-C14 -39°; C2-C13-C14-O15 -54°; hydrogen bond O15-H···N20 2.18 Å,1.65
5,C1-C2-C3-C4 -34°; N6-C7-O8-C9 -92°; C7-O8-C9-F10 55°; C1-C2-C13-C14 -53°; C2-C13-C14-O15 -171°,2.45